Reaction enthalpies from bond strengths, computed (gas phase, 298.15 K, bond dissociation enthalpies in kJ/mol, ±2 kJ/mol):

COc1cc(N)[nH]n1 + F → COc1cc(F)[nH]n1 + N: ΔH 40.2 kJ/mol
  broken: C-N in COc1cc(N)[nH]n1 455.8, F-H in F 570.3
  formed: C-F in COc1cc(F)[nH]n1 537.3, N-H in N 448.6

Cc1cc(Br)n[nH]1 + ClCl → CCl + Clc1cc(Br)n[nH]1: ΔH -59.9 kJ/mol
  broken: C-C in Cc1cc(Br)n[nH]1 466.8, Cl-Cl in ClCl 242.0
  formed: C-Cl in CCl 349.7, C-Cl in Clc1cc(Br)n[nH]1 419.0